Electron affinities of radicals, calculated (gas phase, 298.15 K, ±0.5 kcal/mol)

radical: anion; electron affinity (kcal/mol)
- CN(C)[C]1NC(=O)NC1=O: CN(C)[c-]1[nH]c(=O)[nH]c1=O; 33.5
- CO[C]1NC(=O)NC1=O: CO[c-]1[nH]c(=O)[nH]c1=O; 35.0
- CC(C)[C]1NC(=O)NC1=O: CC(C)[c-]1[nH]c(=O)[nH]c1=O; 37.4
- CC(C)(C)[C]1NC(=O)NC1=O: CC(C)(C)[c-]1[nH]c(=O)[nH]c1=O; 38.0
- NC[C]1NC(=O)NC1=O: NC[c-]1[nH]c(=O)[nH]c1=O; 39.7
- [NH]CC1NC(=O)NC1=O: [NH-]CC1NC(=O)NC1=O; 41.7
- COc1ccc([C]2NC(=O)NC2=O)cc1: COc1ccc(-[c-]2[nH]c(=O)[nH]c2=O)cc1; 44.0
- CC(=O)O[C]1NC(=O)NC1=O: CC(=O)O[c-]1[nH]c(=O)[nH]c1=O; 45.0
- Cc1ccc([C]2NC(=O)NC2=O)cc1: Cc1ccc(-[c-]2[nH]c(=O)[nH]c2=O)cc1; 45.9
- CS[C]1NC(=O)NC1=O: CS[c-]1[nH]c(=O)[nH]c1=O; 46.2
- CP(C)[C]1NC(=O)NC1=O: CP(C)[c-]1[nH]c(=O)[nH]c1=O; 47.0
- CS(=O)[C]1NC(=O)NC1=O: CS(=O)[c-]1[nH]c(=O)[nH]c1=O; 57.3
- [CH2]C(=O)OC1NC(=O)NC1=O: [CH2-]C(=O)OC1NC(=O)NC1=O; 58.7
- [CH2]S(=O)C1NC(=O)NC1=O: [CH2-]S(=O)C1NC(=O)NC1=O; 60.0
- CS(=O)(=O)[C]1NC(=O)NC1=O: CS(=O)(=O)[c-]1[nH]c(=O)[nH]c1=O; 66.0
- [CH2]S(=O)(=O)C1NC(=O)NC1=O: [CH2-]S(=O)(=O)C1NC(=O)NC1=O; 69.7
- CC(C)C1[N]C(=O)NC1=O: CC(C)C1[N-]C(=O)NC1=O; 74.8
- CC(C)(C)C1[N]C(=O)NC1=O: CC(C)(C)C1[N-]C(=O)NC1=O; 75.2
- CP(C)C1[N]C(=O)NC1=O: CP(C)C1[N-]C(=O)NC1=O; 75.3
- CN(C)C1[N]C(=O)NC1=O: CN(C)C1[N-]C(=O)NC1=O; 77.1
- NCC1[N]C(=O)NC1=O: NCC1[N-]C(=O)NC1=O; 78.1
- COc1ccc(C2[N]C(=O)NC2=O)cc1: COc1ccc(C2[N-]C(=O)NC2=O)cc1; 78.4
- Cc1ccc(C2[N]C(=O)NC2=O)cc1: Cc1ccc(C2[N-]C(=O)NC2=O)cc1; 78.4
- CSC1[N]C(=O)NC1=O: CSC1[N-]C(=O)NC1=O; 80.0
- CN(C)C1NC(=O)[N]C1=O: CN(C)C1NC(=O)[N-]C1=O; 80.4
- COC1[N]C(=O)NC1=O: COC1[N-]C(=O)NC1=O; 81.0
- CC(=O)OC1[N]C(=O)NC1=O: CC(=O)OC1[N-]C(=O)NC1=O; 83.4
- CS(=O)C1[N]C(=O)NC1=O: CS(=O)C1[N-]C(=O)NC1=O; 84.4
- CS(=O)(=O)C1[N]C(=O)NC1=O: CS(=O)(=O)C1[N-]C(=O)NC1=O; 90.9
- CC(C)C1NC(=O)[N]C1=O: CC(C)C1NC(=O)[N-]C1=O; 92.3
- CC(C)(C)C1NC(=O)[N]C1=O: CC(C)(C)C1NC(=O)[N-]C1=O; 92.5
- COc1ccc(C2NC(=O)[N]C2=O)cc1: COc1ccc(C2NC(=O)[N-]C2=O)cc1; 93.7
- Cc1ccc(C2NC(=O)[N]C2=O)cc1: Cc1ccc(C2NC(=O)[N-]C2=O)cc1; 93.9
- NCC1NC(=O)[N]C1=O: NCC1NC(=O)[N-]C1=O; 95.3
- CP(C)C1NC(=O)[N]C1=O: CP(C)C1NC(=O)[N-]C1=O; 95.4
- CSC1NC(=O)[N]C1=O: CSC1NC(=O)[N-]C1=O; 97.5
- CC(=O)OC1NC(=O)[N]C1=O: CC(=O)OC1NC(=O)[N-]C1=O; 98.6
- CS(=O)C1NC(=O)[N]C1=O: CS(=O)C1NC(=O)[N-]C1=O; 104.9
- CS(=O)(=O)C1NC(=O)[N]C1=O: CS(=O)(=O)C1NC(=O)[N-]C1=O; 107.6